## Conformers, calculated (isolated molecules, atoms numbered as in the SMILES, hydrogens last, ±0.4 kJ/mol)

### COC(=O)N1C[C@](O)(C(C)C)C[C@@H]1O

conformer: shape | relative energy (kJ/mol)
1: C1-O2-C3-O4 0°; O2-C3-N5-C6 2°; C6-C7-O8-H20 -60°; C6-C7-C9-C10 61°; C12-C13-O14-H31 -178°; hydrogen bond O14-H···O4 2.20 Å | 0.00
2: C1-O2-C3-O4 -1°; O2-C3-N5-C6 -175°; C6-C7-O8-H20 -58°; C6-C7-C9-C10 -175°; C12-C13-O14-H31 178° | 4.03
3: C1-O2-C3-O4 0°; O2-C3-N5-C6 4°; C6-C7-O8-H20 -61°; C6-C7-C9-C10 58°; C12-C13-O14-H31 -177°; hydrogen bond O14-H···O4 2.18 Å | 5.83
4: C1-O2-C3-O4 0°; O2-C3-N5-C6 0°; C6-C7-O8-H20 -64°; C6-C7-C9-C10 -55°; C12-C13-O14-H31 -178°; hydrogen bond O14-H···O4 2.18 Å | 6.09
5: C1-O2-C3-O4 -1°; O2-C3-N5-C6 -175°; C6-C7-O8-H20 168°; C6-C7-C9-C10 -178°; C12-C13-O14-H31 180° | 6.30

### CN(/C=C/C1CC1)CC#N

1: C1-N2-C3-C4 141°; C3-C4-C5-C6 -146°; C1-N2-C8-C9 -67° | 0.00
2: C1-N2-C3-C4 -8°; C3-C4-C5-C6 -103°; C1-N2-C8-C9 -64° | 1.16
3: C1-N2-C3-C4 -143°; C3-C4-C5-C6 -103°; C1-N2-C8-C9 68° | 1.84
4: C1-N2-C3-C4 -9°; C3-C4-C5-C6 27°; C1-N2-C8-C9 -63° | 2.26
5: C1-N2-C3-C4 144°; C3-C4-C5-C6 -98°; C1-N2-C8-C9 -68° | 2.49